Tautomers (calculated, gas phase, 298.15 K, machine-learned potential, ±1.5 kJ/mol):

tautomer A,tautomer B,ΔH (A to B) (kJ/mol),ΔG (A to B) (kJ/mol),B at equilibrium (%)
NC=CC=S,N=CC=CS,31,30,<1
N=CCC=S,N=CC=CS,-30,-25,>99
CCc1cc[nH]c(=N)c1,CCc1ccnc(N)c1,-55,-55,>99
C=C(O)NCN=[N+]=[N-],CC(=O)NCN=[N+]=[N-],-94,-97,>99
CC(O)=NCN=[N+]=[N-],CC(=O)NCN=[N+]=[N-],-45,-49,>99